Bond lengths and angles (calculated, gas phase, atoms numbered as in the SMILES, hydrogens last)

**CS(=O)(=O)[C@@H]1CC[C@@H](N)N1**

bond: length (Å)
- C1-S2: 1.769
- S2=O3: 1.439
- S2=O4: 1.438
- S2-C5: 1.817
- C5-C6: 1.529
- C6-C7: 1.539
- C7-C8: 1.535
- C8-N9: 1.440
- C8-N10: 1.477
- N10-C5: 1.436
- C1-H11: 1.086
- C1-H12: 1.087
- C1-H13: 1.087
- C5-H14: 1.091
- C6-H15: 1.088
- C6-H16: 1.088
- C7-H17: 1.086
- C7-H18: 1.088
- C8-H19: 1.092
- N9-H20: 1.011
- N9-H21: 1.013
- N10-H22: 1.013

angle: value (degrees)
- C1-S2-O3: 108.0
- C1-S2-O4: 108.2
- C1-S2-C5: 104.4
- O3-S2-O4: 119.4
- O3-S2-C5: 106.6
- O4-S2-C5: 109.3
- S2-C5-C6: 111.5
- S2-C5-N10: 110.2
- C6-C5-N10: 104.3
- C5-C6-C7: 104.4
- C6-C7-C8: 106.5
- C7-C8-N9: 112.2
- C7-C8-N10: 102.6
- N9-C8-N10: 113.7

**CS(=O)(=O)[C@@H]1CC[C@H](N)N1**

bond: length (Å)
- C1-S2: 1.768
- S2=O3: 1.441
- S2=O4: 1.438
- S2-C5: 1.817
- C5-C6: 1.524
- C6-C7: 1.532
- C7-C8: 1.539
- C8-N9: 1.444
- C8-N10: 1.481
- N10-C5: 1.432
- C1-H11: 1.086
- C1-H12: 1.088
- C1-H13: 1.086
- C5-H14: 1.092
- C6-H15: 1.089
- C6-H16: 1.088
- C7-H17: 1.087
- C7-H18: 1.087
- C8-H19: 1.089
- N9-H20: 1.014
- N9-H21: 1.010
- N10-H22: 1.011

angle: value (degrees)
- C1-S2-O3: 107.9
- C1-S2-O4: 108.1
- C1-S2-C5: 104.7
- O3-S2-O4: 119.0
- O3-S2-C5: 109.9
- O4-S2-C5: 106.4
- S2-C5-C6: 112.9
- S2-C5-N10: 111.0
- C6-C5-N10: 103.4
- C5-C6-C7: 103.8
- C6-C7-C8: 106.4
- C7-C8-N9: 110.4
- C7-C8-N10: 103.6
- N9-C8-N10: 117.4

**CS(=O)(=O)C/C=C/Br**

bond: length (Å)
- C1-S2: 1.765
- S2=O3: 1.433
- S2=O4: 1.432
- S2-C5: 1.787
- C5-C6: 1.492
- C6=C7: 1.329
- C7-Br8: 1.878
- C1-H9: 1.087
- C1-H10: 1.086
- C1-H11: 1.086
- C5-H12: 1.092
- C5-H13: 1.089
- C6-H14: 1.082
- C7-H15: 1.080

angle: value (degrees)
- C1-S2-O3: 108.0
- C1-S2-O4: 108.4
- C1-S2-C5: 104.0
- O3-S2-O4: 120.4
- O3-S2-C5: 107.5
- O4-S2-C5: 107.3
- S2-C5-C6: 112.2
- C5-C6-C7: 121.6
- C6-C7-Br8: 122.7

**CS(=O)(=O)C/C=C\Br**

bond: length (Å)
- C1-S2: 1.765
- S2=O3: 1.434
- S2=O4: 1.432
- S2-C5: 1.788
- C5-C6: 1.488
- C6=C7: 1.330
- C7-Br8: 1.883
- C1-H9: 1.086
- C1-H10: 1.086
- C1-H11: 1.088
- C5-H12: 1.088
- C5-H13: 1.091
- C6-H14: 1.082
- C7-H15: 1.078

angle: value (degrees)
- C1-S2-O3: 108.2
- C1-S2-O4: 108.4
- C1-S2-C5: 103.7
- O3-S2-O4: 120.3
- O3-S2-C5: 107.6
- O4-S2-C5: 107.3
- S2-C5-C6: 111.9
- C5-C6-C7: 125.9
- C6-C7-Br8: 124.0

**CCc1nc(C#N)nnc1SC**

bond: length (Å)
- C1-C2: 1.518
- C2-C3: 1.496
- C3:N4: 1.313
- N4:C5: 1.347
- C5-C6: 1.444
- C6#N7: 1.156
- C5:N8: 1.320
- N8:N9: 1.339
- N9:C10: 1.324
- C10-S11: 1.741
- S11-C12: 1.798
- C10:C3: 1.426
- C1-H13: 1.087
- C1-H14: 1.087
- C1-H15: 1.088
- C2-H16: 1.094
- C2-H17: 1.094
- C12-H18: 1.085
- C12-H19: 1.085
- C12-H20: 1.087

angle: value (degrees)
- C1-C2-C3: 113.9
- C2-C3-N4: 119.9
- C2-C3-C10: 121.3
- N4-C3-C10: 118.8
- C3-N4-C5: 115.6
- N4-C5-C6: 116.6
- N4-C5-N8: 127.5
- C6-C5-N8: 115.9
- C5-C6-N7: 179.3
- C5-N8-N9: 117.3
- N8-N9-C10: 118.8
- N9-C10-S11: 119.2
- N9-C10-C3: 121.9
- S11-C10-C3: 118.9

**CN(CC(=O)O)c1ccc(S(N)(=O)=O)cn1**

bond: length (Å)
- C1-N2: 1.451
- N2-C3: 1.439
- C3-C4: 1.515
- C4=O5: 1.201
- C4-O6: 1.345
- N2-C7: 1.371
- C7:C8: 1.413
- C8:C9: 1.374
- C9:C10: 1.397
- C10-S11: 1.745
- S11-N12: 1.648
- S11=O13: 1.428
- S11=O14: 1.428
- C10:C15: 1.384
- C15:N16: 1.333
- N16:C7: 1.339
- C1-H17: 1.088
- C1-H18: 1.092
- C1-H19: 1.086
- C3-H20: 1.086
- C3-H21: 1.089
- O6-H22: 0.965
- C8-H23: 1.077
- C9-H24: 1.081
- N12-H25: 1.010
- N12-H26: 1.010
- C15-H27: 1.081

angle: value (degrees)
- C1-N2-C3: 117.5
- C1-N2-C7: 119.2
- C3-N2-C7: 117.4
- N2-C3-C4: 112.3
- C3-C4-O5: 125.2
- C3-C4-O6: 111.1
- O5-C4-O6: 123.7
- N2-C7-C8: 121.3
- N2-C7-N16: 116.4
- C8-C7-N16: 122.3
- C7-C8-C9: 118.6
- C8-C9-C10: 118.9
- C9-C10-S11: 120.7
- C9-C10-C15: 118.7